Calculated geometry and vibrations (gas phase, Å, at the energy minimum):

**CC(C)(C(=O)O)c1ccccc1, C10H12O2**

24
CC(C)(C(=O)O)c1ccccc1
H 0.39 -3.18 -1.80
C -0.99 1.63 -1.14
C -0.67 0.91 0.17
H -1.42 0.95 -1.87
C 0.74 -2.36 -1.20
O -2.99 0.16 0.10
C -1.95 0.28 0.71
H -2.65 -0.56 2.21
C -0.13 -1.32 -0.89
O -1.81 -0.16 1.97
H -1.71 2.44 -0.97
C 1.61 -0.24 0.36
H 0.15 1.43 2.12
H -0.91 2.65 1.41
H 3.49 -1.26 0.43
H -0.08 2.05 -1.55
H 0.72 2.44 0.78
C 0.30 -0.24 -0.11
C 2.05 -2.34 -0.73
C -0.14 1.91 1.19
H 1.97 0.58 0.98
C 2.48 -1.28 0.05
H -1.14 -1.34 -1.26
H 2.72 -3.15 -0.97

Frequencies (harmonic, cm-1): 40, 49, 100, 180, 240, 259, 261, 307, 321, 353, 377, 411, 467, 483, 558, 600, 622, 629, 713, 721, 760, 794, 837, 861, 932, 966, 969, 992, 1008, 1018, 1034, 1052, 1104, 1128, 1152, 1174, 1210, 1213, 1249, 1278, 1323, 1362, 1372, 1406, 1426, 1480, 1491, 1493, 1511, 1519, 1534, 1631, 1652, 1803, 3044, 3048, 3117, 3125, 3144, 3146, 3172, 3183, 3193, 3205, 3212, 3774
Zero-point energy: 125.5 kcal/mol
Entropy at 298.15 K (vibrations below 60 cm^-1 counted as 60): 432.1 J/(mol K)
Rotational constants (GHz): 1.623, 0.693, 0.634

**CCO[C@]1(S)CN[C@@H](NC(=O)NCN2CCC[C@@H](COC)C2)N1, C14H29N5O3S**

52
CCO[C@]1(S)CN[C@@H](NC(=O)NCN2CCC[C@@H](COC)C2)N1
C 1.35 2.29 -1.11
H 4.81 2.34 -1.08
N -0.71 1.24 0.83
O -1.76 1.44 -1.18
C 3.94 3.74 1.06
N -2.18 -2.57 -1.44
H 2.02 2.23 2.17
C -4.21 -2.90 -0.47
C 4.11 5.23 2.85
C -2.82 -3.53 -0.61
H -3.32 -5.91 0.38
H 3.33 5.88 2.44
H 4.29 1.67 1.30
O 3.90 3.89 2.47
C -2.61 -1.23 -1.07
H -4.73 -3.18 0.44
H 4.07 5.26 3.94
H -4.62 -5.49 -0.74
H 2.83 2.34 -2.66
C -1.42 0.75 -0.23
O -2.75 -4.76 -1.23
H -2.26 -7.33 -1.37
C -3.30 -7.05 -1.45
N -1.73 -0.59 -0.13
H -3.92 -7.86 -1.06
H 2.84 3.75 -1.61
C 2.73 2.66 -1.62
C -3.56 -5.78 -0.67
H 4.95 4.00 0.70
H 2.05 0.86 1.03
H -0.14 2.97 1.81
H -0.78 3.17 0.16
N 1.23 2.67 0.30
H -4.79 -3.22 -1.34
C 2.18 1.95 1.12
H -2.64 -0.58 -1.94
H -0.87 -3.99 0.73
C -0.12 2.58 0.79
S -2.10 -3.64 1.14
H -3.54 -6.90 -2.50
C 3.82 2.01 -0.77
H 5.08 5.59 2.52
N -3.96 -1.46 -0.52
H -0.33 0.58 1.49
H -1.18 -2.66 -1.52
H -4.01 -1.05 0.40
H 0.57 2.79 -1.67
C 3.61 2.30 0.72
H -1.58 -1.07 0.74
H 1.19 1.21 -1.24
H 3.78 0.93 -0.91
H 3.22 4.42 0.60

Frequencies (harmonic, cm-1): 6, 19, 26, 36, 44, 46, 61, 88, 90, 105, 113, 135, 147, 156, 164, 187, 229, 238, 246, 254, 264, 270, 283, 287, 321, 349, 353, 371, 383, 393, 413, 416, 446, 470, 479, 505, 515, 544, 573, 619, 649, 679, 694, 719, 741, 780, 788, 826, 837, 842, 858, 888, 896, 902, 917, 938, 960, 988, 993, 999, 1027, 1041, 1046, 1064, 1081, 1086, 1093, 1094, 1127, 1146, 1149, 1156, 1162, 1166, 1170, 1186, 1189, 1201, 1205, 1208, 1222, 1241, 1248, 1258, 1265, 1271, 1304, 1311, 1336, 1345, 1349, 1360, 1361, 1373, 1384, 1388, 1391, 1404, 1406, 1409, 1426, 1426, 1437, 1440, 1470, 1474, 1479, 1489, 1493, 1495, 1497, 1499, 1507, 1510, 1510, 1511, 1526, 1528, 1535, 1556, 1758, 2697, 2909, 2923, 2976, 2993, 3020, 3022, 3031, 3044, 3046, 3047, 3052, 3052, 3067, 3070, 3072, 3079, 3091, 3102, 3117, 3129, 3133, 3136, 3139, 3145, 3576, 3584, 3588, 3639
Zero-point energy: 284.2 kcal/mol
Entropy at 298.15 K (vibrations below 60 cm^-1 counted as 60): 711.4 J/(mol K)
Rotational constants (GHz): 0.548, 0.075, 0.074

**Nc1ccc(-c2cc(=O)c3ccccc3o2)cc1, C15H11NO2**

29
Nc1ccc(-c2cc(=O)c3ccccc3o2)cc1
H -1.97 -1.69 3.41
C -0.96 1.78 -4.52
C -2.02 1.05 -3.96
C -0.99 -1.45 3.01
H 2.49 -0.62 1.61
C 1.60 1.53 -1.76
C -1.90 0.49 -2.70
C 1.40 -1.47 3.23
H 0.82 -2.37 5.58
H -2.70 -0.07 -2.25
C 0.22 1.93 -3.81
C 0.14 -1.78 3.75
C 1.57 0.89 -0.46
C 0.49 0.19 -0.03
C -0.70 0.65 -2.00
H 2.29 -1.73 3.78
O -0.64 0.07 -0.77
H -0.84 -2.36 5.43
H 2.43 0.99 0.18
C -0.88 -0.82 1.79
N 0.04 -2.47 4.96
H -2.94 0.93 -4.51
C 0.36 1.37 -2.54
H -1.77 -0.57 1.23
H -1.06 2.21 -5.50
O 2.57 2.15 -2.18
C 1.51 -0.83 2.00
H 1.06 2.49 -4.21
C 0.37 -0.49 1.26

Frequencies (harmonic, cm-1): 31, 47, 86, 109, 149, 164, 246, 252, 281, 312, 318, 339, 407, 414, 436, 490, 502, 513, 535, 559, 578, 606, 646, 648, 663, 687, 744, 751, 772, 787, 828, 832, 848, 862, 869, 885, 922, 963, 978, 981, 1007, 1028, 1038, 1061, 1090, 1110, 1146, 1152, 1169, 1204, 1252, 1265, 1276, 1318, 1322, 1337, 1358, 1361, 1406, 1472, 1503, 1513, 1558, 1619, 1627, 1656, 1658, 1668, 1674, 1713, 3178, 3178, 3190, 3202, 3202, 3211, 3215, 3216, 3228, 3576, 3682
Zero-point energy: 141.1 kcal/mol
Entropy at 298.15 K (vibrations below 60 cm^-1 counted as 60): 489.8 J/(mol K)
Rotational constants (GHz): 1.153, 0.212, 0.180

**O=C(O)C(=O)COc1ccccn1, C8H7NO4**

20
O=C(O)C(=O)COc1ccccn1
C 0.65 -0.58 -0.72
H -1.45 -2.20 1.13
C -0.84 -1.99 0.27
O 0.45 2.69 2.85
H 1.48 0.73 1.38
H -1.43 -3.74 -0.82
H -1.97 3.05 1.14
O -1.55 3.21 2.00
H 2.05 2.09 0.41
H 1.38 -1.06 -2.68
H 0.02 -3.16 -2.78
C 1.29 1.32 0.48
C 0.74 -1.37 -1.87
C -0.05 1.98 0.61
C -0.34 2.66 1.95
O 1.40 0.55 -0.69
C -0.02 -2.52 -1.91
N -0.11 -0.87 0.33
O -0.88 2.05 -0.27
C -0.83 -2.85 -0.82

Frequencies (harmonic, cm-1): 20, 51, 66, 109, 175, 212, 268, 309, 361, 382, 421, 489, 533, 538, 602, 631, 689, 718, 728, 750, 794, 834, 851, 882, 981, 1008, 1009, 1019, 1051, 1064, 1123, 1140, 1161, 1242, 1269, 1295, 1323, 1348, 1394, 1431, 1451, 1475, 1514, 1626, 1652, 1790, 1841, 3077, 3130, 3187, 3198, 3220, 3226, 3671
Zero-point energy: 92.0 kcal/mol
Entropy at 298.15 K (vibrations below 60 cm^-1 counted as 60): 439.4 J/(mol K)
Rotational constants (GHz): 1.900, 0.451, 0.421

**Nc1nnoc1OCOc1n[nH]c2cnncc12, C8H7N7O3**

25
Nc1nnoc1OCOc1n[nH]c2cnncc12
H -1.83 -1.62 1.19
H -1.23 -2.54 -0.26
H -1.24 2.29 2.89
O 0.11 -2.07 1.25
H -0.76 4.86 1.36
N -0.36 4.54 -0.61
C -0.64 1.84 -0.21
O 2.27 -2.59 1.31
N -1.14 0.66 1.66
C 1.18 -2.49 0.58
N -1.11 2.00 1.94
N 0.61 -2.87 -1.83
N 2.79 -3.17 -0.73
C -0.65 4.10 0.60
H 0.77 -2.10 -2.45
N 3.31 -3.06 0.41
O -0.82 -0.60 -0.29
C -0.87 0.57 0.38
N -0.20 3.68 -1.65
C -1.03 -1.76 0.47
C -0.34 2.38 -1.46
H 0.74 -3.73 -2.35
C -0.81 2.73 0.85
H -0.20 1.77 -2.34
C 1.46 -2.83 -0.71

Frequencies (harmonic, cm-1): 18, 31, 34, 74, 122, 157, 171, 205, 218, 263, 286, 332, 336, 378, 402, 431, 452, 492, 573, 590, 613, 638, 662, 679, 687, 702, 720, 749, 756, 795, 815, 849, 901, 937, 952, 978, 987, 1035, 1068, 1140, 1154, 1190, 1202, 1240, 1258, 1281, 1300, 1308, 1326, 1352, 1410, 1434, 1456, 1462, 1472, 1488, 1512, 1575, 1619, 1643, 1659, 1701, 3126, 3190, 3197, 3206, 3522, 3604, 3695
Zero-point energy: 109.8 kcal/mol
Entropy at 298.15 K (vibrations below 60 cm^-1 counted as 60): 506.0 J/(mol K)
Rotational constants (GHz): 0.900, 0.227, 0.212

**O=[N+]([O-])c1ncco1, C3H2N2O3**

10
O=[N+]([O-])c1ncco1
O 0.71 0.37 2.60
O -0.90 0.01 0.59
H -2.49 -0.25 -0.72
C -1.42 -0.17 -0.65
N 1.27 0.26 1.52
O 2.46 0.31 1.30
C 0.41 0.07 0.36
H -0.43 -0.34 -2.61
N 0.80 -0.05 -0.86
C -0.40 -0.21 -1.54

Frequencies (harmonic, cm-1): 50, 205, 243, 444, 535, 620, 643, 766, 790, 839, 888, 925, 969, 1104, 1149, 1164, 1269, 1355, 1408, 1538, 1601, 1622, 3283, 3312
Zero-point energy: 38.2 kcal/mol
Entropy at 298.15 K (vibrations below 60 cm^-1 counted as 60): 332.4 J/(mol K)
Rotational constants (GHz): 5.602, 1.807, 1.366